Calculated enthalpies of isomers (isolated molecules, 298.15 K)

**C12H21NO (±0.2 kcal/mol)**

isomer: relative enthalpy (kcal/mol)
C1CN[C@H]2C[C@H]3COCC[C@@H]3C[C@@H]2C1: 0.0
C1CN[C@H]2C[C@H]3COCC[C@@H]3C[C@H]2C1: 3.6
C1CN[C@H]2C[C@H]3COCC[C@H]3C[C@H]2C1: 9.2
C1CN[C@H]2C[C@H]3COCC[C@H]3C[C@@H]2C1: 1.9

**C9H15BNO6PS2 (±0.3 kcal/mol)**

CS[C@]1(/C=C\P(C)C)O[C@@H](C=O)S[C@]1(B(O)O)[N+](=O)[O-]: 5.7
CS[C@]1(/C=C\P(C)C)O[C@H](C=O)S[C@]1(B(O)O)[N+](=O)[O-]: 6.6
CS[C@]1(/C=C\P(C)C)O[C@H](C=O)S[C@@]1(B(O)O)[N+](=O)[O-]: 2.6
CS[C@]1(/C=C/P(C)C)O[C@@H](C=O)S[C@@]1(B(O)O)[N+](=O)[O-]: 0.0

**C8H12N4O4S2 (±0.3 kcal/mol)**

O=S(=O)(Nc1nnno1)[C@]12OCC[C@H]1CCCS2: 0.0
O=S(=O)(Nc1nnno1)[C@]12OCC[C@@H]1CCCS2: 1.9

**C14H17N3O4S (±0.9 kcal/mol)**

CC(=O)[C@H]1CCN[C@@H](NC(=O)c2cccnc2)[C@]1(S)C(=O)O: 0.0
CN(C)c1ncccc1Oc1ccc(NO)cc1S(C)(=O)=O: 83.0
CC(C)(C)c1cc(/C=N/O)cc(S(=O)(=O)Nc2ccno2)c1: 91.2
O=S(=O)(c1ncco1)[C@@H]1CC[C@@H](COc2cncnc2)CC1: 58.9
CC(=O)c1nnc(S(=O)(=O)NC#C[C@H]2CC[C@H]3CCC[C@H]32)o1: 101.5

**C12H11N3O (±0.3 kcal/mol)**

COc1cnnc(/N=C/c2ccccc2)c1: 0.0
COc1cnnc(/N=C\c2ccccc2)c1: 6.4

**C8H12N2O3S2 (±0.2 kcal/mol)**

N#C[C@H]1OC[C@@]2(S(N)(=O)=O)CCC[C@@H]2S1: 1.9
N#C[C@H]1OC[C@]2(S(N)(=O)=O)CCC[C@H]2S1: 3.3
N#C[C@H]1OC[C@@]2(S(N)(=O)=O)CCC[C@H]2S1: 0.9
N#C[C@H]1OC[C@]2(S(N)(=O)=O)CCC[C@@H]2S1: 0.0